Calculated bond dissociation enthalpy by substituent (isolated molecules, 298.15 K, machine-learned potential, ±2 kJ/mol)

substituent	molecule	product	bond dissociation enthalpy (kJ/mol)
vinyl	C=CCNC(=O)C(N)[N+](=O)[O-]	[CH2]C=C + [NH]C(=O)C(N)[N+](=O)[O-]	353
ethynyl	C#CCNC(=O)C(N)[N+](=O)[O-]	C#C[CH2] + [NH]C(=O)C(N)[N+](=O)[O-]	358
cyano	N#CCNC(=O)C(N)[N+](=O)[O-]	[CH2]C#N + [NH]C(=O)C(N)[N+](=O)[O-]	365
phenyl	NC(C(=O)NCc1ccccc1)[N+](=O)[O-]	[NH]C(=O)C(N)[N+](=O)[O-] + [CH2]c1ccccc1	365
formyl	NC(C(=O)NCC=O)[N+](=O)[O-]	[NH]C(=O)C(N)[N+](=O)[O-] + [CH2]C=O	382
methylthio	CSCNC(=O)C(N)[N+](=O)[O-]	[CH2]SC + [NH]C(=O)C(N)[N+](=O)[O-]	383
mercapto	NC(C(=O)NCS)[N+](=O)[O-]	[NH]C(=O)C(N)[N+](=O)[O-] + [CH2]S	386
dimethylamino	CN(C)CNC(=O)C(N)[N+](=O)[O-]	[CH2]N(C)C + [NH]C(=O)C(N)[N+](=O)[O-]	389
acetyl	CC(=O)CNC(=O)C(N)[N+](=O)[O-]	[CH2]C(C)=O + [NH]C(=O)C(N)[N+](=O)[O-]	391
carboxy	NC(C(=O)NCC(=O)O)[N+](=O)[O-]	[NH]C(=O)C(N)[N+](=O)[O-] + [CH2]C(=O)O	392
methoxycarbonyl	COC(=O)CNC(=O)C(N)[N+](=O)[O-]	[CH2]C(=O)OC + [NH]C(=O)C(N)[N+](=O)[O-]	394
amino	NCNC(=O)C(N)[N+](=O)[O-]	[CH2]N + [NH]C(=O)C(N)[N+](=O)[O-]	400
acetamido	CC(=O)NCNC(=O)C(N)[N+](=O)[O-]	[CH2]NC(C)=O + [NH]C(=O)C(N)[N+](=O)[O-]	402
carbamoyl	NC(=O)CNC(=O)C(N)[N+](=O)[O-]	[CH2]C(N)=O + [NH]C(=O)C(N)[N+](=O)[O-]	404
chloro	NC(C(=O)NCCl)[N+](=O)[O-]	[NH]C(=O)C(N)[N+](=O)[O-] + [CH2]Cl	404
H	CNC(=O)C(N)[N+](=O)[O-]	[CH3] + [NH]C(=O)C(N)[N+](=O)[O-]	406
cyclopropyl	NC(C(=O)NCC1CC1)[N+](=O)[O-]	[NH]C(=O)C(N)[N+](=O)[O-] + [CH2]C1CC1	408
nitro	NC(C(=O)NC[N+](=O)[O-])[N+](=O)[O-]	[NH]C(=O)C(N)[N+](=O)[O-] + [CH2][N+](=O)[O-]	409
bromo	NC(C(=O)NCBr)[N+](=O)[O-]	[NH]C(=O)C(N)[N+](=O)[O-] + [CH2]Br	411
methoxy	COCNC(=O)C(N)[N+](=O)[O-]	[CH2]OC + [NH]C(=O)C(N)[N+](=O)[O-]	411
methyl	CCNC(=O)C(N)[N+](=O)[O-]	[CH2]C + [NH]C(=O)C(N)[N+](=O)[O-]	415
trifluoromethyl	NC(C(=O)NCC(F)(F)F)[N+](=O)[O-]	[NH]C(=O)C(N)[N+](=O)[O-] + [CH2]C(F)(F)F	416
ethyl	CCCNC(=O)C(N)[N+](=O)[O-]	[CH2]CC + [NH]C(=O)C(N)[N+](=O)[O-]	416
aminomethyl	NCCNC(=O)C(N)[N+](=O)[O-]	[CH2]CN + [NH]C(=O)C(N)[N+](=O)[O-]	421
hydroxy	NC(C(=O)NCO)[N+](=O)[O-]	[NH]C(=O)C(N)[N+](=O)[O-] + [CH2]O	421
propargyl	C#CCCNC(=O)C(N)[N+](=O)[O-]	C#CC[CH2] + [NH]C(=O)C(N)[N+](=O)[O-]	422
isopropyl	CC(C)CNC(=O)C(N)[N+](=O)[O-]	[CH2]C(C)C + [NH]C(=O)C(N)[N+](=O)[O-]	423
methylsulfonyl	CS(=O)(=O)CNC(=O)C(N)[N+](=O)[O-]	[CH2]S(C)(=O)=O + [NH]C(=O)C(N)[N+](=O)[O-]	425
benzyl	NC(C(=O)NCCc1ccccc1)[N+](=O)[O-]	[NH]C(=O)C(N)[N+](=O)[O-] + [CH2]Cc1ccccc1	426
hydroxymethyl	NC(C(=O)NCCO)[N+](=O)[O-]	[NH]C(=O)C(N)[N+](=O)[O-] + [CH2]CO	426
tert-butyl	CC(C)(C)CNC(=O)C(N)[N+](=O)[O-]	[CH2]C(C)(C)C + [NH]C(=O)C(N)[N+](=O)[O-]	427
acetoxy	CC(=O)OCNC(=O)C(N)[N+](=O)[O-]	[CH2]OC(C)=O + [NH]C(=O)C(N)[N+](=O)[O-]	427
fluoro	NC(C(=O)NCF)[N+](=O)[O-]	[NH]C(=O)C(N)[N+](=O)[O-] + [CH2]F	431

substituent	molecule	product	bond dissociation enthalpy (kJ/mol)
bromo	CC(C)CC(C)CBr	C[C](CBr)CC(C)C + [H]	387
tert-butyl	CC(C)CC(C)CC(C)(C)C	C[C](CC(C)C)CC(C)(C)C + [H]	392
methylsulfonyl	CC(C)CC(C)CS(C)(=O)=O	C[C](CC(C)C)CS(C)(=O)=O + [H]	393
chloro	CC(C)CC(C)CCl	C[C](CCl)CC(C)C + [H]	397
methylthio	CSCC(C)CC(C)C	CSC[C](C)CC(C)C + [H]	397
mercapto	CC(C)CC(C)CS	C[C](CS)CC(C)C + [H]	397
hydroxymethyl	CC(C)CC(C)CCO	C[C](CCO)CC(C)C + [H]	399
benzyl	CC(C)CC(C)CCc1ccccc1	C[C](CCc1ccccc1)CC(C)C + [H]	400
nitro	CC(C)CC(C)C[N+](=O)[O-]	C[C](CC(C)C)C[N+](=O)[O-] + [H]	400
trifluoromethyl	CC(C)CC(C)CC(F)(F)F	C[C](CC(C)C)CC(F)(F)F + [H]	400
isopropyl	CC(C)CC(C)CC(C)C	C[C](CC(C)C)CC(C)C + [H]	401
aminomethyl	CC(C)CC(C)CCN	C[C](CCN)CC(C)C + [H]	401
dimethylamino	CC(C)CC(C)CN(C)C	C[C](CC(C)C)CN(C)C + [H]	401
ethyl	CCCC(C)CC(C)C	CCC[C](C)CC(C)C + [H]	403
hydroxy	CC(C)CC(C)CO	C[C](CO)CC(C)C + [H]	403
acetyl	CC(=O)CC(C)CC(C)C	C[C](CC(C)=O)CC(C)C + [H]	403
H	CC(C)CC(C)C	C[C](C)CC(C)C + [H]	403
methyl	CCC(C)CC(C)C	CC[C](C)CC(C)C + [H]	403
formyl	CC(C)CC(C)CC=O	C[C](CC=O)CC(C)C + [H]	404
amino	CC(C)CC(C)CN	C[C](CN)CC(C)C + [H]	404
cyclopropyl	CC(C)CC(C)CC1CC1	C[C](CC(C)C)CC1CC1 + [H]	404
vinyl	C=CCC(C)CC(C)C	C=CC[C](C)CC(C)C + [H]	404
phenyl	CC(C)CC(C)Cc1ccccc1	C[C](Cc1ccccc1)CC(C)C + [H]	404
fluoro	CC(C)CC(C)CF	C[C](CF)CC(C)C + [H]	405
methoxycarbonyl	COC(=O)CC(C)CC(C)C	COC(=O)C[C](C)CC(C)C + [H]	405
carboxy	CC(C)CC(C)CC(=O)O	C[C](CC(=O)O)CC(C)C + [H]	405
carbamoyl	CC(C)CC(C)CC(N)=O	C[C](CC(N)=O)CC(C)C + [H]	406
acetamido	CC(=O)NCC(C)CC(C)C	C[C](CNC(C)=O)CC(C)C + [H]	406
ethynyl	C#CCC(C)CC(C)C	C#CC[C](C)CC(C)C + [H]	407
methoxy	COCC(C)CC(C)C	COC[C](C)CC(C)C + [H]	408
cyano	CC(C)CC(C)CC#N	C[C](CC#N)CC(C)C + [H]	408
acetoxy	CC(=O)OCC(C)CC(C)C	C[C](COC(C)=O)CC(C)C + [H]	409

substituent	molecule	product	bond dissociation enthalpy (kJ/mol)
isopropyl	CC(=O)NCCCCCC(C)C	[CH2]CNC(C)=O + [CH2]CCC(C)C	375
H	CCCCCNC(C)=O	[CH2]CC + [CH2]CNC(C)=O	375
ethyl	CCCCCCCNC(C)=O	[CH2]CCCC + [CH2]CNC(C)=O	375
vinyl	C=CCCCCCNC(C)=O	[CH2]CCC=C + [CH2]CNC(C)=O	375
amino	CC(=O)NCCCCCN	[CH2]CNC(C)=O + [CH2]CCN	375
dimethylamino	CC(=O)NCCCCCN(C)C	[CH2]CNC(C)=O + [CH2]CCN(C)C	375
trifluoromethyl	CC(=O)NCCCCCC(F)(F)F	[CH2]CNC(C)=O + [CH2]CCC(F)(F)F	376
cyclopropyl	CC(=O)NCCCCCC1CC1	[CH2]CNC(C)=O + [CH2]CCC1CC1	376
methyl	CCCCCCNC(C)=O	[CH2]CCC + [CH2]CNC(C)=O	376
fluoro	CC(=O)NCCCCCF	[CH2]CNC(C)=O + [CH2]CCF	376
methylthio	CSCCCCCNC(C)=O	[CH2]CCSC + [CH2]CNC(C)=O	377
ethynyl	C#CCCCCCNC(C)=O	C#CCC[CH2] + [CH2]CNC(C)=O	377
tert-butyl	CC(=O)NCCCCCC(C)(C)C	[CH2]CNC(C)=O + [CH2]CCC(C)(C)C	378
benzyl	CC(=O)NCCCCCCc1ccccc1	[CH2]CNC(C)=O + [CH2]CCCc1ccccc1	378
mercapto	CC(=O)NCCCCCS	[CH2]CNC(C)=O + [CH2]CCS	379
phenyl	CC(=O)NCCCCCc1ccccc1	[CH2]CNC(C)=O + [CH2]CCc1ccccc1	379
methoxy	COCCCCCNC(C)=O	[CH2]CCOC + [CH2]CNC(C)=O	379
chloro	CC(=O)NCCCCCCl	[CH2]CNC(C)=O + [CH2]CCCl	382
bromo	CC(=O)NCCCCCBr	[CH2]CNC(C)=O + [CH2]CCBr	382
hydroxymethyl	CC(=O)NCCCCCCO	[CH2]CNC(C)=O + [CH2]CCCO	382
formyl	CC(=O)NCCCCCC=O	[CH2]CNC(C)=O + [CH2]CCC=O	382
acetoxy	CC(=O)NCCCCCOC(C)=O	[CH2]CNC(C)=O + [CH2]CCOC(C)=O	383
methylsulfonyl	CC(=O)NCCCCCS(C)(=O)=O	[CH2]CNC(C)=O + [CH2]CCS(C)(=O)=O	384
acetyl	CC(=O)CCCCCNC(C)=O	[CH2]CCC(C)=O + [CH2]CNC(C)=O	384
cyano	CC(=O)NCCCCCC#N	[CH2]CNC(C)=O + [CH2]CCC#N	384
hydroxy	CC(=O)NCCCCCO	[CH2]CNC(C)=O + [CH2]CCO	385
aminomethyl	CC(=O)NCCCCCCN	[CH2]CNC(C)=O + [CH2]CCCN	386
acetamido	CC(=O)NCCCCCNC(C)=O	[CH2]CNC(C)=O + [CH2]CCNC(C)=O	387
carboxy	CC(=O)NCCCCCC(=O)O	[CH2]CNC(C)=O + [CH2]CCC(=O)O	387
methoxycarbonyl	COC(=O)CCCCCNC(C)=O	[CH2]CCC(=O)OC + [CH2]CNC(C)=O	390
carbamoyl	CC(=O)NCCCCCC(N)=O	[CH2]CNC(C)=O + [CH2]CCC(N)=O	393